Relaxed molecules: computed positions (Å); atoms in the order of the SMILES, hydrogens last

FC(F)(F)[C@H]1CC[C@H]1C1CCC1

Angles: F1–C2–F3 107°, F1–C2–F4 107°, F1–C2–C5 112°, F3–C2–F4 107°, F3–C2–C5 111°, F4–C2–C5 113°, C2–C5–C6 113°, C2–C5–C8 116°, C6–C5–C8 88°, C5–C6–C7 89°, C6–C7–C8 89°, C5–C8–C7 89°, C5–C8–C9 122°, C7–C8–C9 119°, C8–C9–C10 117°, C8–C9–C12 119°, C10–C9–C12 88°, C9–C10–C11 88°, C10–C11–C12 88°, C9–C12–C11 88°

atom,x (Å),y (Å),z (Å)
F1,0.103,-2.508,0.884
C2,1.250,-1.815,0.936
F3,2.063,-2.470,1.778
F4,1.811,-1.899,-0.282
C5,1.034,-0.402,1.392
C6,2.293,0.479,1.219
C7,1.669,1.087,-0.056
C8,0.293,0.540,0.397
C9,-0.671,0.022,-0.634
C10,-1.358,1.068,-1.547
C11,-2.646,0.220,-1.470
C12,-2.081,-0.437,-0.192
H13,0.611,-0.473,2.392
H14,2.369,1.204,2.027
H15,3.243,-0.041,1.119
H16,2.016,0.580,-0.953
H17,1.754,2.162,-0.194
H18,-0.214,1.297,1.000
H19,-0.206,-0.750,-1.250
H20,-0.922,1.260,-2.525
H21,-1.479,2.015,-1.018
H22,-3.596,0.745,-1.397
H23,-2.697,-0.494,-2.290
H24,-2.396,0.106,0.701
H25,-2.245,-1.500,-0.040

C=C[C@H](N/C=C\C1CC1)[N+](=O)[O-]

Double bonds: C1=C2, C5=C6, N10=O11

Angles: C1–C2–C3 123°, C2–C3–N4 112°, C2–C3–N10 106°, N4–C3–N10 111°, C3–N4–C5 118°, N4–C5–C6 124°, C5–C6–C7 124°, C6–C7–C8 120°, C6–C7–C9 119°, C8–C7–C9 60°, C7–C8–C9 60°, C7–C9–C8 60°, C3–N10–O11 117°, C3–N10–O12 117°, O11–N10–O12 126°

C3 [C@H]: H16, N4, N10 anticlockwise seen from C2
C5=C6 Z: N4 and C7 on the same side

atom,x (Å),y (Å),z (Å)
C1,-1.725,1.153,3.444
C2,-1.383,1.030,2.165
C3,-0.767,-0.212,1.610
N4,0.350,0.061,0.794
C5,1.079,-1.022,0.293
C6,1.759,-1.009,-0.859
C7,1.779,0.144,-1.793
C8,0.483,0.684,-2.356
C9,1.434,-0.076,-3.237
N10,-1.891,-0.935,0.810
O11,-2.122,-0.518,-0.313
O12,-2.473,-1.846,1.370
H13,-1.562,0.348,4.148
H14,-2.173,2.061,3.816
H15,-1.554,1.830,1.455
H16,-0.525,-0.932,2.387
H17,0.198,0.793,0.115
H18,1.094,-1.888,0.942
H19,2.346,-1.883,-1.103
H20,2.551,0.884,-1.611
H21,0.401,1.750,-2.509
H22,-0.430,0.185,-2.065
H23,1.145,-1.076,-3.522
H24,1.987,0.475,-3.981